## Computed isomers (gas phase, 298.15 K, ±1.1 kJ/mol)

### C8H9ClF2N4OS2

{"isomer": "C[C@H]1S[C@@](Cl)(C(F)F)C[C@H]1NC(=O)c1nnns1", "relative_enthalpy_kj_per_mol": 5.1}
{"isomer": "C[C@H]1S[C@](Cl)(C(F)F)C[C@@H]1NC(=O)c1nnns1", "relative_enthalpy_kj_per_mol": 4.4}
{"isomer": "C[C@H]1S[C@@](Cl)(C(F)F)C[C@@H]1NC(=O)c1nnns1", "relative_enthalpy_kj_per_mol": 0.7}
{"isomer": "C[C@H]1S[C@](Cl)(C(F)F)C[C@H]1NC(=O)c1nnns1", "relative_enthalpy_kj_per_mol": 0.0}

### C7H11NO3

{"isomer": "COC(=O)C/C=C/NC(C)=O", "relative_enthalpy_kj_per_mol": 11.4}
{"isomer": "COC(=O)C/C=C\\NC(C)=O", "relative_enthalpy_kj_per_mol": 0.0}

### C14H26O2

{"isomer": "CO[C@H]1CCCC[C@H]2CCCC[C@]21CCO", "relative_enthalpy_kj_per_mol": 19.4}
{"isomer": "CO[C@H]1CCCC[C@H]2CCCC[C@@]21CCO", "relative_enthalpy_kj_per_mol": 11.7}
{"isomer": "CO[C@H]1CCCC[C@@H]2CCCC[C@]21CCO", "relative_enthalpy_kj_per_mol": 8.9}
{"isomer": "CO[C@H]1CCCC[C@@H]2CCCC[C@@]21CCO", "relative_enthalpy_kj_per_mol": 0.0}